Distorted molecules, calculated positions (Å) and forces (eV/Å, ±0.009). Atoms in the order of the SMILES, hydrogens last

**CC(=O)[C@H](O)C(C)(C)C**

Energy above the relaxed shape: 6.114 eV

atom x y z Fx Fy Fz
C1 -1.711 1.429 -1.395 6.251 0.886 -5.134
C2 -1.388 -0.035 -1.078 -4.671 3.999 -0.581
O3 -2.469 -0.605 -1.019 0.899 -2.006 0.474
C4 -0.098 -0.689 -0.850 2.410 2.924 -3.882
O5 -0.369 -1.949 -1.025 5.480 -4.413 -1.622
C6 0.592 -0.331 0.396 2.543 6.167 2.590
C7 0.998 1.288 0.360 -11.352 -4.158 13.667
C8 1.935 -0.998 0.676 -3.594 -2.996 -1.932
C9 -0.291 -0.339 1.563 2.231 -5.069 4.334
H10 -2.346 1.716 -2.256 -0.083 -1.413 0.467
H11 -0.597 1.964 -1.877 -3.001 -1.108 1.814
H12 -2.038 1.983 -0.621 -0.732 1.650 2.988
H13 0.530 -0.428 -1.843 -0.725 0.243 2.183
H14 -1.182 -2.058 -0.734 -6.278 -1.600 1.988
H15 1.391 1.350 -0.371 9.087 2.788 -16.393
H16 0.099 1.875 0.533 -0.488 -0.004 -1.316
H17 1.424 1.637 1.207 2.648 0.023 2.536
H18 2.497 -0.765 -0.149 1.861 0.343 -1.916
H19 2.453 -0.794 1.536 0.659 0.903 2.230
H20 1.704 -2.089 0.613 0.645 0.466 0.231
H21 -0.470 -1.451 1.617 -1.047 0.689 0.469
H22 0.289 -0.274 2.642 -1.103 0.491 -2.806
H23 -1.175 0.190 1.647 -1.642 1.190 -0.393

**COC(=O)[C@H]1CCC[C@H](O[N+](=O)[O-])C1**

Energy above the relaxed shape: 5.339 eV

atom x y z Fx Fy Fz
C1 3.974 -0.188 1.502 0.762 -1.586 -0.121
O2 2.563 -0.210 1.350 2.477 -3.090 6.297
C3 2.144 -0.122 0.209 -2.540 6.937 -6.027
O4 2.794 0.518 -0.667 -1.265 -2.741 0.604
C5 0.598 -0.134 0.298 -0.466 0.305 -6.394
C6 -0.159 0.965 1.004 5.115 3.354 -0.867
C7 -1.562 0.957 0.980 -2.854 -6.103 -1.134
C8 -2.142 1.012 -0.401 2.187 -3.382 -1.146
C9 -1.385 -0.129 -1.312 -4.650 0.495 -0.143
O10 -1.663 -1.466 -0.759 -2.844 0.568 -2.587
N11 -2.904 -1.869 -1.364 -3.344 -3.229 3.797
O12 -3.195 -3.101 -0.843 0.863 5.063 -3.160
O13 -3.704 -1.047 -1.914 3.117 -3.073 1.292
C14 -0.020 -0.162 -1.269 8.460 2.426 1.756
H15 4.237 0.817 1.424 0.976 1.484 -0.017
H16 4.249 -0.645 2.449 -0.424 0.332 0.148
H17 4.480 -0.792 0.724 -0.502 0.562 0.198
H18 0.459 -1.091 0.625 -1.349 -2.308 1.724
H19 0.157 2.115 0.656 0.062 -3.009 0.810
H20 0.164 0.737 1.967 0.496 0.901 2.259
H21 -1.974 1.558 1.659 -1.540 2.939 2.336
H22 -1.786 -0.102 1.483 -0.304 1.685 -1.245
H23 -1.876 1.849 -0.930 0.811 2.578 -0.925
H24 -3.159 0.878 -0.609 -1.564 -0.343 0.565
H25 -1.733 -0.054 -2.388 0.014 -0.261 1.393
H26 0.598 -0.802 -1.916 -1.022 -0.925 0.357
H27 0.458 0.752 -1.662 -0.674 0.418 0.228

**CC(=O)C[C@H](C=O)C(=O)O**

Energy above the relaxed shape: 0.226 eV

atom x y z Fx Fy Fz
C1 2.737 0.522 -0.429 0.032 -0.015 -0.005
C2 1.265 0.535 -0.728 0.078 0.049 0.099
O3 0.832 0.537 -1.860 0.016 -0.002 -0.022
C4 0.338 0.555 0.470 -0.553 0.313 -0.717
C5 -1.094 0.197 0.022 1.909 -2.582 4.461
C6 -2.089 0.464 1.173 -0.105 0.302 -0.642
O7 -1.825 1.081 2.174 0.142 -0.197 -0.113
C8 -1.136 -1.309 -0.279 -0.138 0.527 -0.526
O9 -0.243 -2.101 -0.142 -0.119 0.238 0.175
O10 -2.345 -1.637 -0.774 -0.032 -0.133 0.034
H11 2.983 1.265 0.329 -0.008 -0.006 -0.008
H12 2.998 -0.456 -0.022 0.002 0.006 -0.006
H13 3.304 0.702 -1.337 0.014 -0.004 -0.003
H14 0.335 1.567 0.881 0.059 0.018 0.004
H15 0.731 -0.093 1.251 -0.244 -0.098 -0.041
H16 -1.394 0.698 -0.799 -0.984 1.700 -2.820
H17 -3.109 0.099 0.976 -0.034 -0.087 0.121
H18 -2.314 -2.580 -0.978 -0.033 -0.031 0.006

**Cl[C@H]1CCC=C1c1ccco1**

Energy above the relaxed shape: 7.367 eV

atom x y z Fx Fy Fz
Cl1 -0.516 0.183 2.804 0.289 0.408 -1.243
C2 -0.038 0.971 1.058 -3.510 11.411 8.733
C3 1.349 1.903 1.269 -6.087 -1.448 4.290
C4 2.185 0.808 0.894 7.569 3.102 -3.275
C5 1.582 -0.080 -0.121 -5.445 7.089 8.080
C6 0.248 0.108 0.195 5.610 -6.908 -7.579
C7 -0.629 -0.515 -0.578 -6.295 -6.873 -4.203
C8 -2.010 -0.828 -0.495 -1.705 2.552 0.012
C9 -2.667 -1.583 -1.715 9.377 2.762 3.255
C10 -1.479 -1.971 -2.265 2.323 -1.379 -1.274
O11 -0.072 -1.434 -1.550 -5.132 0.451 -1.552
H12 -0.920 1.695 0.875 1.141 -1.638 0.353
H13 1.146 1.989 2.417 1.381 0.567 -1.920
H14 1.214 2.862 0.785 0.515 -0.288 -0.493
H15 2.658 0.339 1.692 0.425 -1.192 1.594
H16 3.211 1.465 0.467 -2.093 -2.202 0.518
H17 2.082 -0.606 -0.680 4.392 -5.649 -5.963
H18 -2.712 -0.297 0.233 1.253 -0.773 -0.907
H19 -3.523 -2.065 -1.647 -3.971 -1.726 -0.355
H20 -1.263 -2.719 -3.138 -0.037 1.736 1.931